Calculated molecules in contact (gas phase, best geometry found, against the relaxed molecules far apart, from a machine-learned potential, ±0.004 eV):

| pair | binding energy (eV) | closest contact |
| --- | --- | --- |
| S[C@@H]1CS1 with thiophene, c1ccsc1 | 0.204 | H···C 2.68 Å |
| N#C/C=C/CS with c1cnc[nH]1 | 0.351 | N···H 2.57 Å |
| [C-]#[N+]CC(N)=O with hydrogen chloride, Cl | 0.354 | O···H 1.75 Å |